# Bond strengths (computed, isolated molecules, 298.15 K, some bonds left out, ±0.02 eV)

## CSC1CCCC(C(F)(F)F)N1

bond	radicals formed	bond dissociation enthalpy (eV)
C-F	CSC1CCCC([C](F)F)N1 + [F]	5.535
C-H	CSC1CC[CH]C(C(F)(F)F)N1 + [H]	4.387
C-H	CSC1[CH]CCC(C(F)(F)F)N1 + [H]	4.357
C-H	CSC1C[CH]CC(C(F)(F)F)N1 + [H]	4.279
N-H	CSC1CCCC(C(F)(F)F)[N]1 + [H]	4.207
C-H	[CH2]SC1CCCC(C(F)(F)F)N1 + [H]	4.083
C-C	CSC1CCC[CH]N1 + F[C](F)F	4.039
C-H	CSC1CCC[C](C(F)(F)F)N1 + [H]	3.933
C-H	CS[C]1CCCC(C(F)(F)F)N1 + [H]	3.856
C-S	[CH3] + FC(F)(F)C1CCCC([S])N1	3.189
C-S	C[S] + FC(F)(F)C1CCC[CH]N1	2.918

## CSC1CCCC(C)N1

bond	radicals formed	bond dissociation enthalpy (eV)
C-H	[CH2]C1CCCC(SC)N1 + [H]	4.429
C-H	CSC1CC[CH]C(C)N1 + [H]	4.357
C-H	CSC1[CH]CCC(C)N1 + [H]	4.297
C-H	CSC1C[CH]CC(C)N1 + [H]	4.295
N-H	CSC1CCCC(C)[N]1 + [H]	4.187
C-H	[CH2]SC1CCCC(C)N1 + [H]	4.030
C-H	CSC1CCC[C](C)N1 + [H]	3.971
C-H	CS[C]1CCCC(C)N1 + [H]	3.835
C-C	CSC1CCC[CH]N1 + [CH3]	3.649
C-S	[CH3] + CC1CCCC([S])N1	3.184
C-S	C[S] + CC1CCC[CH]N1	2.922

## CSC1CCCC(C2CC2)N1

bond	radicals formed	bond dissociation enthalpy (eV)
C-H	CSC1CCCC(C2[CH]C2)N1 + [H]	4.728
C-H	CSC1CCCC([C]2CC2)N1 + [H]	4.668
C-H	CSC1CC[CH]C(C2CC2)N1 + [H]	4.392
C-H	CSC1[CH]CCC(C2CC2)N1 + [H]	4.298
C-H	CSC1C[CH]CC(C2CC2)N1 + [H]	4.293
N-H	CSC1CCCC(C2CC2)[N]1 + [H]	4.221
C-C	CSC1CCC[CH]N1 + [CH]1CC1	4.069
C-H	[CH2]SC1CCCC(C2CC2)N1 + [H]	4.032
C-H	CSC1CCC[C](C2CC2)N1 + [H]	3.972
C-H	CS[C]1CCCC(C2CC2)N1 + [H]	3.847
C-S	[CH3] + [S]C1CCCC(C2CC2)N1	3.191
C-S	C[S] + [CH]1CCCC(C2CC2)N1	2.936

## CSC1CCCC(C=O)N1

bond	radicals formed	bond dissociation enthalpy (eV)
C-H	CSC1[CH]CCC(C=O)N1 + [H]	4.421
C-H	CSC1CC[CH]C(C=O)N1 + [H]	4.370
C-H	CSC1C[CH]CC(C=O)N1 + [H]	4.358
N-H	CSC1CCCC(C=O)[N]1 + [H]	4.237
C-H	[CH2]SC1CCCC(C=O)N1 + [H]	4.155
C-H	CSC1CCCC([C]=O)N1 + [H]	3.892
C-H	CS[C]1CCCC(C=O)N1 + [H]	3.889
C-C	CSC1CCC[CH]N1 + [CH]=O	3.357
C-S	[CH3] + O=CC1CCCC([S])N1	3.220
C-S	C[S] + O=CC1CCC[CH]N1	3.007

## CSC1CCCC(CO)N1

bond	radicals formed	bond dissociation enthalpy (eV)
O-H	CSC1CCCC(C[O])N1 + [H]	4.618
C-H	CSC1CC[CH]C(CO)N1 + [H]	4.339
C-H	CSC1[CH]CCC(CO)N1 + [H]	4.315
C-H	CSC1C[CH]CC(CO)N1 + [H]	4.281
C-O	[CH2]C1CCCC(SC)N1 + [OH]	4.159
N-H	CSC1CCCC(CO)[N]1 + [H]	4.146
C-H	[CH2]SC1CCCC(CO)N1 + [H]	4.099
C-H	CSC1CCCC([CH]O)N1 + [H]	4.080
C-H	CSC1CCC[C](CO)N1 + [H]	3.965
C-H	CS[C]1CCCC(CO)N1 + [H]	3.866
C-C	CSC1CCC[CH]N1 + [CH2]O	3.560
C-S	[CH3] + OCC1CCCC([S])N1	3.218
C-S	C[S] + OCC1CCC[CH]N1	2.940

## CSC1CCCC(Cc2ccccc2)N1

bond	radicals formed	bond dissociation enthalpy (eV)
C-H	CSC1CCCC(Cc2cc[c]cc2)N1 + [H]	4.897
C-H	CSC1CCCC(Cc2[c]cccc2)N1 + [H]	4.884
C-H	CSC1CCCC(Cc2c[c]ccc2)N1 + [H]	4.879
C-C	[CH2]C1CCCC(SC)N1 + [c]1ccccc1	4.585
C-H	CSC1CC[CH]C(Cc2ccccc2)N1 + [H]	4.366
C-H	CSC1[CH]CCC(Cc2ccccc2)N1 + [H]	4.297
C-H	CSC1C[CH]CC(Cc2ccccc2)N1 + [H]	4.294
N-H	CSC1CCCC(Cc2ccccc2)[N]1 + [H]	4.216
C-H	[CH2]SC1CCCC(Cc2ccccc2)N1 + [H]	4.123
C-H	CSC1CCC[C](Cc2ccccc2)N1 + [H]	3.982
C-H	CSC1CCCC([CH]c2ccccc2)N1 + [H]	3.970
C-H	CS[C]1CCCC(Cc2ccccc2)N1 + [H]	3.890
C-S	[CH3] + [S]C1CCCC(Cc2ccccc2)N1	3.237
C-C	CSC1CCC[CH]N1 + [CH2]c1ccccc1	3.220
C-S	C[S] + [CH]1CCCC(Cc2ccccc2)N1	2.978

## CSC1CCCC(F)N1

bond	radicals formed	bond dissociation enthalpy (eV)
C-F	CSC1CCC[CH]N1 + [F]	4.914
C-H	CSC1CC[CH]C(F)N1 + [H]	4.374
C-H	CSC1C[CH]CC(F)N1 + [H]	4.325
C-H	CSC1[CH]CCC(F)N1 + [H]	4.288
N-H	CSC1CCCC(F)[N]1 + [H]	4.273
C-H	CSC1CCC[C](F)N1 + [H]	4.185
C-H	[CH2]SC1CCCC(F)N1 + [H]	4.063
C-H	CS[C]1CCCC(F)N1 + [H]	3.851
C-S	[CH3] + FC1CCCC([S])N1	3.177
C-S	C[S] + FC1CCC[CH]N1	2.913

## CSC1CCCC(N(C)C)N1

bond	radicals formed	bond dissociation enthalpy (eV)
C-H	CSC1CC[CH]C(N(C)C)N1 + [H]	4.346
C-H	CSC1[CH]CCC(N(C)C)N1 + [H]	4.300
C-H	CSC1C[CH]CC(N(C)C)N1 + [H]	4.289
N-H	CSC1CCCC(N(C)C)[N]1 + [H]	4.158
C-H	[CH2]SC1CCCC(N(C)C)N1 + [H]	4.043
C-H	CSC1CCC[C](N(C)C)N1 + [H]	3.981
C-H	[CH2]N(C)C1CCCC(SC)N1 + [H]	3.977
C-H	CS[C]1CCCC(N(C)C)N1 + [H]	3.843
C-N	C[N]C1CCCC(SC)N1 + [CH3]	3.413
C-N	CSC1CCC[CH]N1 + C[N]C	3.259
C-S	[CH3] + CN(C)C1CCCC([S])N1	3.199
C-S	C[S] + CN(C)C1CCC[CH]N1	2.922